## Enthalpies of homolysis of C=CC=C(C)C=O (calculated, gas phase, 298.15 K, ±1.8 kJ/mol)

bond: radicals formed | enthalpy of homolysis (kJ/mol)
C-C: [CH]=C + [CH]=C(C)C=O | 491
C-H: [CH]=CC=C(C)C=O + [H] | 469
C-C: C=CC=[C]C=O + [CH3] | 440
C-H: C=C[C]=C(C)C=O + [H] | 430
C-C: C=CC=[C]C + [CH]=O | 405
C-H: C=[C]C=C(C)C=O + [H] | 404
C-H: C=CC=C(C)[C]=O + [H] | 381
C-H: [CH2]C(C=O)=CC=C + [H] | 359